**Calculated electron affinities of radicals (isolated molecules, 298.15 K, from a machine-learned potential, ±0.5 kcal/mol)**

radical: anion; electron affinity (kcal/mol)
C#C[C](N)C(=O)NCN: C#C[C-](N)C(=O)NCN; 32.7
C#CC(N)C(=O)NC[NH]: C#CC(N)C(=O)NC[NH-]; 37.0
C#CC([NH])C(=O)NCN: C#CC([NH-])C(=O)NCN; 44.1
C#CC(N)C(=O)[N]CN: C#CC(N)C(=O)[N-]CN; 72.7
[C]#CC(N)C(=O)NCN: [C-]#CC(N)C(=O)NCN; 84.5